Computed positions (Å), relaxed molecules. Atoms in the order of the SMILES, hydrogens last

17
C5H7NO4
O 2.294 -0.260 0.176
C 1.117 -0.069 0.034
C 0.498 0.880 -0.973
O 1.301 1.068 -2.100
C -0.846 0.228 -1.260
C -1.293 -0.259 0.126
C -0.015 -0.824 0.748
N 0.069 -0.589 2.216
O 0.113 -1.561 2.950
O 0.083 0.580 2.576
H 0.324 1.824 -0.435
H 2.218 0.979 -1.814
H -1.560 0.914 -1.709
H -0.695 -0.609 -1.943
H -1.628 0.587 0.726
H -2.090 -0.995 0.086
H 0.108 -1.894 0.600

SMILES: O=C1[C@@H](O)CC[C@@H]1[N+](=O)[O-]


28
C13H13NO
C -3.305 3.085 -0.691
C -3.524 1.766 -0.705
C -4.879 1.173 -0.951
C -2.420 0.828 -0.477
C -1.049 1.093 -0.200
C -0.488 -0.138 -0.087
C 0.868 -0.602 0.186
C 1.137 -1.961 0.351
C 2.432 -2.390 0.610
C 3.488 -1.484 0.706
C 4.892 -1.959 0.945
C 3.208 -0.127 0.543
C 1.918 0.312 0.285
O -1.432 -1.083 -0.277
N -2.651 -0.466 -0.524
H -2.324 3.500 -0.515
H -4.116 3.780 -0.861
H -5.611 1.959 -1.114
H -5.189 0.563 -0.104
H -4.858 0.517 -1.820
H -0.566 2.047 -0.094
H 0.331 -2.676 0.281
H 2.624 -3.447 0.743
H 5.471 -1.217 1.491
H 5.401 -2.145 -0.003
H 4.901 -2.889 1.511
H 4.012 0.594 0.616
H 1.727 1.369 0.158

SMILES: C=C(C)c1cc(-c2ccc(C)cc2)on1


28
C14H14
C -2.062 -3.850 2.833
C -1.872 -3.249 1.805
C -1.591 -2.526 0.566
C -0.100 -2.487 0.252
C 0.748 -1.618 1.159
C 1.091 -0.766 0.181
C 1.902 0.483 0.104
C 1.064 1.641 -0.380
C 1.184 2.122 -1.681
C 0.374 3.160 -2.134
C -0.567 3.730 -1.285
C -0.695 3.255 0.017
C 0.112 2.217 0.464
C 0.302 -1.496 -0.887
H -2.242 -4.379 3.735
H -2.132 -2.999 -0.258
H -1.964 -1.503 0.653
H 0.278 -3.500 0.110
H 0.977 -1.678 2.214
H 2.739 0.335 -0.582
H 2.319 0.702 1.089
H 1.917 1.683 -2.345
H 0.481 3.523 -3.146
H -1.196 4.537 -1.635
H -1.425 3.694 0.683
H 0.005 1.843 1.473
H 0.891 -1.933 -1.694
H -0.534 -0.938 -1.314

SMILES: C#CC[C@@H]1C=C(Cc2ccccc2)C1


28
C10H12N2O3S
C -2.031 0.057 -1.904
S -2.338 1.830 -2.005
C -0.690 2.357 -2.510
C 0.415 2.065 -1.505
O 1.530 1.741 -1.877
N 0.078 2.225 -0.202
C 0.977 1.793 0.853
C 0.841 0.316 1.122
C 1.518 -0.609 0.323
C 1.341 -1.971 0.517
C 0.482 -2.392 1.523
N 0.289 -3.832 1.732
O -0.487 -4.177 2.611
O 0.913 -4.598 1.013
C -0.197 -1.502 2.339
C -0.010 -0.143 2.128
H -2.957 -0.409 -1.576
H -1.757 -0.337 -2.880
H -1.246 -0.164 -1.182
H -0.405 1.886 -3.448
H -0.747 3.434 -2.672
H -0.909 2.297 -0.006
H 0.750 2.365 1.751
H 1.989 2.031 0.535
H 2.171 -0.251 -0.461
H 1.852 -2.703 -0.088
H -0.849 -1.876 3.113
H -0.529 0.569 2.756

SMILES: CSCC(=O)NCc1ccc([N+](=O)[O-])cc1


13
C5H3FN2O2
N -0.815 -2.272 -2.165
C -0.445 -1.325 -1.615
C -0.020 -0.137 -0.889
C 1.252 -0.380 -0.059
O 2.232 -0.975 -0.398
N 1.057 0.260 1.151
C -0.191 0.838 1.317
O -0.540 1.527 2.230
C -1.038 0.399 0.119
F -1.749 1.451 -0.378
H 0.212 0.659 -1.599
H 1.785 0.328 1.845
H -1.737 -0.374 0.441

SMILES: N#C[C@@H]1C(=O)NC(=O)[C@H]1F


24
C8H12FNOSi
N -0.004 2.012 0.327
C 0.439 0.750 -0.213
O 0.877 0.846 -1.576
C 1.681 0.279 0.546
Si 3.237 1.271 0.185
C -0.690 -0.264 -0.097
C -0.757 -1.335 -0.989
C -1.754 -2.298 -0.875
C -2.676 -2.175 0.147
F -3.644 -3.100 0.263
C -2.636 -1.133 1.054
C -1.632 -0.179 0.928
H 0.715 2.713 0.200
H -0.843 2.331 -0.141
H 0.123 1.096 -2.115
H 1.881 -0.760 0.274
H 1.462 0.297 1.613
H 2.952 2.722 0.193
H 3.832 0.910 -1.111
H 4.225 0.998 1.251
H -0.022 -1.417 -1.776
H -1.819 -3.130 -1.559
H -3.373 -1.078 1.841
H -1.575 0.639 1.630

SMILES: N[C@@](O)(C[SiH3])c1ccc(F)cc1


17
C4H6N2O4S
C 0.307 1.276 -2.591
S 0.435 -0.347 -1.912
O -0.113 -1.272 -2.856
O 1.757 -0.515 -1.393
C -0.681 -0.295 -0.547
C -0.220 -0.390 0.702
C -1.146 -0.408 1.829
N -0.854 -0.423 3.075
N 0.564 -0.423 3.320
O 1.065 -1.508 3.501
O 1.090 0.666 3.384
H -0.721 1.460 -2.889
H 0.957 1.280 -3.463
H 0.650 1.998 -1.855
H -1.733 -0.240 -0.797
H 0.848 -0.455 0.874
H -2.209 -0.404 1.617

SMILES: CS(=O)(=O)/C=C/C=N\[N+](=O)[O-]


15
C3H8N2OS
N -1.541 -0.054 1.261
C -1.022 -0.705 0.062
C 0.379 -0.296 -0.326
C 0.604 0.575 -1.517
S -0.150 2.218 -1.296
N 1.432 -0.607 0.330
O 1.112 -1.399 1.451
H -0.919 -0.242 2.036
H -1.549 0.948 1.118
H -1.034 -1.782 0.224
H -1.693 -0.483 -0.766
H 0.106 0.160 -2.393
H 1.665 0.673 -1.727
H 0.630 2.584 -0.272
H 1.980 -1.588 1.816

SMILES: NC/C(CS)=N\O